Conformers, calculated (gas phase, atoms numbered as in the SMILES, hydrogens last, ±0.1 kcal/mol)

**CN(C)COCC(F)(F)F**

conformer,shape,energy above the lowest (kcal/mol)
1,C1-N2-C4-O5 -70°; N2-C4-O5-C6 -65°; C4-O5-C6-C7 -96°; O5-C6-C7-F8 61°,0.00
2,C1-N2-C4-O5 169°; N2-C4-O5-C6 -64°; C4-O5-C6-C7 178°; O5-C6-C7-F8 178°,0.17
3,C1-N2-C4-O5 -64°; N2-C4-O5-C6 -180°; C4-O5-C6-C7 180°; O5-C6-C7-F8 -180°,0.21
4,C1-N2-C4-O5 168°; N2-C4-O5-C6 -89°; C4-O5-C6-C7 73°; O5-C6-C7-F8 163°,2.93
5,C1-N2-C4-O5 167°; N2-C4-O5-C6 173°; C4-O5-C6-C7 180°; O5-C6-C7-F8 179°,3.22

**CC(C)(C)CNC(=O)C(N)N**

conformer,shape,energy above the lowest (kcal/mol)
1,C1-C2-C5-N6 -60°; C2-C5-N6-C7 103°; C5-N6-C7-O8 1°; N6-C7-C9-N10 -146°; C7-C9-N10-H25 -151°; hydrogen bond N6-H···N11 2.15 Å; hydrogen bond N10-H···O8 2.19 Å,0.00
2,C1-C2-C5-N6 -61°; C2-C5-N6-C7 -101°; C5-N6-C7-O8 -1°; N6-C7-C9-N10 26°; C7-C9-N10-H25 71°,1.36
3,C1-C2-C5-N6 62°; C2-C5-N6-C7 -104°; C5-N6-C7-O8 1°; N6-C7-C9-N10 -28°; C7-C9-N10-H25 173°,1.37
4,C1-C2-C5-N6 -179°; C2-C5-N6-C7 -101°; C5-N6-C7-O8 -2°; N6-C7-C9-N10 -101°; C7-C9-N10-H25 -60°,1.41

**COC(=O)c1ncnn1[C@H](O)[C@H]1CCCCS1**

conformer,shape,energy above the lowest (kcal/mol)
1,C1-O2-C3-O4 -1°; O2-C3-C5-N6 -10°; N8-N9-C10-O11 -125°; N9-C10-O11-H23 -66°; N9-C10-C12-C13 -170°; C10 on C12 axial; hydrogen bond O11-H···O4 1.89 Å,0.00
2,C1-O2-C3-O4 0°; O2-C3-C5-N6 10°; N8-N9-C10-O11 50°; N9-C10-O11-H23 -50°; N9-C10-C12-C13 173°; C10 on C12 axial,0.08
3,C1-O2-C3-O4 0°; O2-C3-C5-N6 1°; N8-N9-C10-O11 45°; N9-C10-O11-H23 -66°; N9-C10-C12-C13 -65°; C10 on C12 equatorial,2.50
4,C1-O2-C3-O4 0°; O2-C3-C5-N6 -3°; N8-N9-C10-O11 48°; N9-C10-O11-H23 -72°; N9-C10-C12-C13 -60°; C10 on C12 equatorial,2.50
5,C1-O2-C3-O4 0°; O2-C3-C5-N6 -9°; N8-N9-C10-O11 33°; N9-C10-O11-H23 -46°; N9-C10-C12-C13 63°; C10 on C12 equatorial,3.26

**COC(=O)c1ncnn1[C@H](O)[C@@H]1CCCCS1**

conformer,shape,energy above the lowest (kcal/mol)
1,C1-O2-C3-O4 -1°; O2-C3-C5-N6 -6°; N8-N9-C10-O11 -125°; N9-C10-O11-H23 -72°; N9-C10-C12-C13 -60°; C10 on C12 equatorial; hydrogen bond O11-H···O4 1.92 Å,0.00
2,C1-O2-C3-O4 0°; O2-C3-C5-N6 14°; N8-N9-C10-O11 43°; N9-C10-O11-H23 -45°; N9-C10-C12-C13 61°; C10 on C12 equatorial; hydrogen bond O11-H···N8 2.22 Å,2.10
3,C1-O2-C3-O4 0°; O2-C3-C5-N6 -3°; N8-N9-C10-O11 26°; N9-C10-O11-H23 -46°; N9-C10-C12-C13 -157°; C10 on C12 axial,2.19
4,C1-O2-C3-O4 -1°; O2-C3-C5-N6 32°; N8-N9-C10-O11 41°; N9-C10-O11-H23 -44°; N9-C10-C12-C13 79°; C10 on C12 axial,3.06
5,C1-O2-C3-O4 1°; O2-C3-C5-N6 0°; N8-N9-C10-O11 125°; N9-C10-O11-H23 73°; N9-C10-C12-C13 -161°; C10 on C12 equatorial; hydrogen bond O11-H···O4 1.86 Å,3.26

**CO/C(Cc1ccc(F)cc1)=N/CN**

conformer,shape,energy above the lowest (kcal/mol)
1,C1-O2-C3-C4 177°; O2-C3-C4-C5 -100°; C3-C4-C5-C6 -117°; C3-N12-C13-N14 -104°; N12-C13-N14-H26 -55°,0.00
2,C1-O2-C3-C4 176°; O2-C3-C4-C5 -95°; C3-C4-C5-C6 69°; C3-N12-C13-N14 159°; N12-C13-N14-H26 56°,0.46
3,C1-O2-C3-C4 -178°; O2-C3-C4-C5 99°; C3-C4-C5-C6 -56°; C3-N12-C13-N14 -174°; N12-C13-N14-H26 58°,0.49
4,C1-O2-C3-C4 179°; O2-C3-C4-C5 -61°; C3-C4-C5-C6 -83°; C3-N12-C13-N14 -78°; N12-C13-N14-H26 -54°,1.46
5,C1-O2-C3-C4 -178°; O2-C3-C4-C5 70°; C3-C4-C5-C6 -121°; C3-N12-C13-N14 -77°; N12-C13-N14-H26 -53°,2.37

**CO/C(Cc1ccc(F)cc1)=N\CN**

conformer,shape,energy above the lowest (kcal/mol)
1,C1-O2-C3-C4 -11°; O2-C3-C4-C5 -71°; C3-C4-C5-C6 -40°; C3-N12-C13-N14 -176°; N12-C13-N14-H26 -56°,0.00
2,C1-O2-C3-C4 7°; O2-C3-C4-C5 75°; C3-C4-C5-C6 -137°; C3-N12-C13-N14 -177°; N12-C13-N14-H26 -56°,0.05
3,C1-O2-C3-C4 -1°; O2-C3-C4-C5 -179°; C3-C4-C5-C6 -89°; C3-N12-C13-N14 -180°; N12-C13-N14-H26 -57°,1.74
4,C1-O2-C3-C4 -5°; O2-C3-C4-C5 -76°; C3-C4-C5-C6 -43°; C3-N12-C13-N14 165°; N12-C13-N14-H26 56°,2.09